**Acidities of O=C(Cc1ccncc1)NO, computed (gas phase, 298.15 K, machine-learned potential, ±2 kJ/mol)**

ion formed: atom | deprotonation enthalpy (kJ/mol)
O=C(Cc1ccncc1)[N-]O: N | 1403
O=C([CH-]c1ccncc1)NO: C | 1419
O=C(Cc1ccncc1)N[O-]: O | 1441